Computed bond lengths and angles of COC(=O)[C@H]1C(=O)NC(=O)[C@H]1S (isolated molecules, atoms numbered as in the SMILES, hydrogens last)

| bond | length (Å) |
| --- | --- |
| C1-O2 | 1.437 |
| O2-C3 | 1.328 |
| C3=O4 | 1.206 |
| C3-C5 | 1.513 |
| C5-C6 | 1.531 |
| C6=O7 | 1.202 |
| C6-N8 | 1.378 |
| N8-C9 | 1.388 |
| C9=O10 | 1.198 |
| C9-C11 | 1.529 |
| C11-S12 | 1.797 |
| C11-C5 | 1.539 |
| C1-H13 | 1.086 |
| C1-H14 | 1.086 |
| C1-H15 | 1.083 |
| C5-H16 | 1.085 |
| N8-H17 | 1.008 |
| C11-H18 | 1.092 |
| S12-H19 | 1.338 |

| angle | value (degrees) |
| --- | --- |
| C1-O2-C3 | 114.4 |
| O2-C3-O4 | 125.0 |
| O2-C3-C5 | 112.0 |
| O4-C3-C5 | 123.1 |
| C3-C5-C6 | 106.3 |
| C3-C5-C11 | 112.0 |
| C6-C5-C11 | 103.7 |
| C5-C6-O7 | 127.0 |
| C5-C6-N8 | 106.9 |
| O7-C6-N8 | 126.0 |
| C6-N8-C9 | 115.0 |
| N8-C9-O10 | 125.4 |
| N8-C9-C11 | 106.1 |
| O10-C9-C11 | 128.4 |